# Conformers (calculated, isolated molecules, atoms numbered as in the SMILES, hydrogens last, machine-learned potential, ±0.4 kJ/mol)

## C#CC[C@@H](OC(F)(F)F)c1ccccc1

conformer: shape, relative energy (kJ/mol)
1: C2-C3-C4-O5 177°; C3-C4-O5-C6 -142°; C4-O5-C6-F7 65°; C3-C4-C10-C11 103°, 0.0
2: C2-C3-C4-O5 65°; C3-C4-O5-C6 -147°; C4-O5-C6-F7 63°; C3-C4-C10-C11 100°, 0.8
3: C2-C3-C4-O5 177°; C3-C4-O5-C6 -111°; C4-O5-C6-F7 178°; C3-C4-C10-C11 -75°, 1.2
4: C2-C3-C4-O5 -61°; C3-C4-O5-C6 -140°; C4-O5-C6-F7 -175°; C3-C4-C10-C11 90°, 3.6
5: C2-C3-C4-O5 -61°; C3-C4-O5-C6 -119°; C4-O5-C6-F7 -58°; C3-C4-C10-C11 86°, 4.3

## CO[C@@H](O)/C=C/CF

1: C1-O2-C3-O4 66°; O2-C3-O4-H13 70°; O2-C3-C5-C6 1°; C5-C6-C7-F8 0°, 0.0
2: C1-O2-C3-O4 66°; O2-C3-O4-H13 64°; O2-C3-C5-C6 -141°; C5-C6-C7-F8 0°, 1.6
3: C1-O2-C3-O4 66°; O2-C3-O4-H13 67°; O2-C3-C5-C6 130°; C5-C6-C7-F8 -1°, 4.8
4: C1-O2-C3-O4 167°; O2-C3-O4-H13 -47°; O2-C3-C5-C6 115°; C5-C6-C7-F8 124°, 9.1
5: C1-O2-C3-O4 -55°; O2-C3-O4-H13 -62°; O2-C3-C5-C6 28°; C5-C6-C7-F8 120°, 10.3

17
CO[C@@H](O)/C=C/CF conformer 1, 0.0 kJ/mol
C -2.3160 -0.3155 1.4955
O -1.3101 -0.0191 0.5428
C -0.1048 -0.6640 0.8229
O -0.2132 -2.0651 0.7004
C 0.9635 -0.1333 -0.0822
C 0.7680 0.8269 -0.9804
C 1.8227 1.3318 -1.9023
F 3.0272 0.6837 -1.6999
H -2.0020 -0.0043 2.4952
H -2.5437 -1.3805 1.5086
H -3.1988 0.2453 1.2055
H 0.1622 -0.5088 1.8733
H -0.3065 -2.2595 -0.2366
H 1.9320 -0.6037 0.0200
H -0.2055 1.2920 -1.0704
H 1.5339 1.1752 -2.9429
H 1.9911 2.3989 -1.7495

17
CO[C@@H](O)/C=C/CF conformer 2, 1.6 kJ/mol
C 1.6135 2.5560 0.0237
O 1.1701 1.2803 0.4534
C 0.0648 0.8214 -0.2732
O 0.3806 0.5740 -1.6178
C -0.4478 -0.3866 0.4533
C -0.8926 -1.4763 -0.1641
C -1.4139 -2.6818 0.5394
F -1.3819 -2.5209 1.9112
H 2.4457 2.8302 0.6639
H 1.9403 2.5328 -1.0152
H 0.8151 3.2955 0.1299
H -0.6989 1.6062 -0.3136
H 1.0241 -0.1415 -1.6246
H -0.4505 -0.3240 1.5325
H -0.9039 -1.5246 -1.2471
H -2.4483 -2.8788 0.2528
H -0.8165 -3.5617 0.2955

17
CO[C@@H](O)/C=C/CF conformer 3, 4.8 kJ/mol
C 0.5483 -2.8290 0.6816
O 0.8409 -1.5297 0.1970
C -0.0913 -0.5743 0.6138
O -0.0521 -0.3842 2.0100
C 0.2104 0.6823 -0.1344
C -0.7166 1.3676 -0.7943
C -0.4616 2.6390 -1.5279
F 0.8594 3.0275 -1.4135
H 1.3160 -3.4888 0.2905
H 0.5588 -2.8566 1.7704
H -0.4303 -3.1606 0.3243
H -1.1090 -0.9217 0.4132
H 0.7935 0.0206 2.2231
H 1.2377 1.0250 -0.1086
H -1.7414 1.0128 -0.8236
H -0.6824 2.5245 -2.5902
H -1.0804 3.4455 -1.1315

17
CO[C@@H](O)/C=C/CF conformer 4, 9.1 kJ/mol
C -0.3957 -0.5314 2.2259
O -0.0309 0.7877 1.8662
C -0.4453 1.1311 0.5613
O -0.3137 2.5107 0.4376
C 0.4233 0.4900 -0.4726
C -0.0195 -0.4239 -1.3323
C 0.8482 -1.0720 -2.3527
F 0.7942 -2.4551 -2.2029
H 0.0962 -1.2705 1.5910
H -1.4785 -0.6704 2.1561
H -0.0814 -0.6729 3.2547
H -1.4899 0.8103 0.4323
H -0.7026 2.9023 1.2245
H 1.4626 0.7982 -0.4588
H -1.0625 -0.7214 -1.3244
H 0.5094 -0.8502 -3.3645
H 1.8860 -0.7624 -2.2415

## CO[C@@H](O)/C=C\CF

1: C1-O2-C3-O4 65°; O2-C3-O4-H13 70°; O2-C3-C5-C6 180°; C5-C6-C7-F8 -143°, 0.0
2: C1-O2-C3-O4 65°; O2-C3-O4-H13 70°; O2-C3-C5-C6 176°; C5-C6-C7-F8 -139°, 0.0
3: C1-O2-C3-O4 66°; O2-C3-O4-H13 71°; O2-C3-C5-C6 0°; C5-C6-C7-F8 176°, 1.0
4: C1-O2-C3-O4 65°; O2-C3-O4-H13 74°; O2-C3-C5-C6 -179°; C5-C6-C7-F8 130°, 2.3
5: C1-O2-C3-O4 -66°; O2-C3-O4-H13 -59°; O2-C3-C5-C6 -121°; C5-C6-C7-F8 -180°, 5.7

17
CO[C@@H](O)/C=C\CF conformer 1, 0.0 kJ/mol
C 2.1052 0.4875 1.8768
O 1.3068 1.0521 0.8508
C 0.3986 0.1410 0.3099
O -0.5645 -0.2809 1.2526
C -0.2175 0.8088 -0.8859
C -1.1343 0.2312 -1.6618
C -1.6797 -1.1438 -1.4648
F -1.8739 -1.7328 -2.7091
H 2.6530 -0.3811 1.5025
H 2.8098 1.2543 2.1815
H 1.4976 0.1850 2.7283
H 0.9192 -0.7831 0.0342
H -1.1371 0.4713 1.4303
H 0.1231 1.8150 -1.0874
H -1.5474 0.7737 -2.5026
H -2.6483 -1.1180 -0.9649
H -1.0105 -1.7802 -0.8904

17
CO[C@@H](O)/C=C\CF conformer 2, 0.0 kJ/mol
C 1.7831 -2.1462 0.6202
O 0.4953 -1.5998 0.8486
C 0.2708 -0.4255 0.1290
O 0.2625 -0.6444 -1.2658
C -1.0243 0.1427 0.6331
C -1.5261 1.3114 0.2345
C -0.8923 2.2203 -0.7632
F -1.0229 3.5334 -0.3244
H 2.5588 -1.4258 0.8929
H 1.8667 -3.0230 1.2538
H 1.9109 -2.4305 -0.4231
H 1.1043 0.2688 0.2811
H -0.5376 -1.1364 -1.4725
H -1.5532 -0.4666 1.3532
H -2.4715 1.6538 0.6359
H -1.3909 2.1528 -1.7303
H 0.1665 2.0150 -0.9030

17
CO[C@@H](O)/C=C\CF conformer 3, 1.0 kJ/mol
C 1.7213 -0.7586 -1.3625
O 0.7696 -0.2246 -0.4563
C -0.4505 -0.9019 -0.4957
O -0.3351 -2.2309 -0.0387
C -1.4584 -0.1456 0.3119
C -1.2799 0.9952 0.9796
C -0.0511 1.8478 1.0746
F -0.3732 2.9830 1.8131
H 1.3465 -0.7016 -2.3874
H 1.9527 -1.7951 -1.1227
H 2.6161 -0.1515 -1.2718
H -0.7821 -1.0079 -1.5340
H -0.1897 -2.1942 0.9112
H -2.4287 -0.6234 0.3545
H -2.1189 1.3927 1.5377
H 0.2984 2.1739 0.0990
H 0.7631 1.3426 1.5875

17
CO[C@@H](O)/C=C\CF conformer 4, 2.3 kJ/mol
C -2.8711 -0.2619 0.1121
O -1.7789 0.6112 -0.1177
C -0.5417 -0.0178 0.0450
O -0.3270 -1.0291 -0.9117
C 0.4877 1.0790 -0.0181
C 1.8071 0.9085 0.0774
C 2.5029 -0.3897 0.3089
F 3.5085 -0.5433 -0.6426
H -2.8406 -0.6520 1.1330
H -3.7736 0.3253 -0.0225
H -2.8648 -1.0953 -0.5889
H -0.5245 -0.5478 1.0030
H -0.1378 -0.5986 -1.7507
H 0.0795 2.0730 -0.1435
H 2.4543 1.7740 0.0084
H 1.8319 -1.2393 0.2222
H 2.9882 -0.3963 1.2857